Electron affinities of radicals (computed, gas phase, 298.15 K, from a machine-learned potential, ±2 kJ/mol):

radical: anion | electron affinity (kJ/mol)
- [O]CC1C=CCCC1: [O-]CC1C=CCCC1 | 189
- [CH2]S(=O)(=O)C1CCC(CO)CC1: [CH2-]S(=O)(=O)C1CCC(CO)CC1 | 227
- CS(=O)(=O)[C]1CCC(CO)CC1: CS(=O)(=O)[C-]1CCC(CO)CC1 | 185
- CS(=O)(=O)C1CCC(C[O])CC1: CS(=O)(=O)C1CCC(C[O-])CC1 | 216
- CN(C)C=CB([O])O: CN(C)C=CB([O-])O | 270